Computed bonds broken and formed (gas phase, 298.15 K, bond dissociation enthalpies in kJ/mol, from a machine-learned potential, ±2 kJ/mol)

C#CCC(CO)CO + hydrogen fluoride, F -> fluoromethylacetylene, C#CCF + OCCCO: ΔH 74.4 kJ/mol
  broken: C-C in C#CCC(CO)CO 334.4, F-H in hydrogen fluoride, F 570.3
  formed: C-F in fluoromethylacetylene, C#CCF 407.9, C-H in OCCCO 422.4

C=C(C)CCCO + chloromethane, CCl -> C=C(C)CC + OCCCl: ΔH -7.7 kJ/mol
  broken: C-C in C=C(C)CCCO 322.5, C-Cl in chloromethane, CCl 349.7
  formed: C-C in C=C(C)CC 319.9, C-Cl in OCCCl 360.0

C=CC(CC)CO + hydrogen chloride, Cl -> C=CC(Cl)(CC)CO + hydrogen, [H][H]: ΔH 51.0 kJ/mol
  broken: C-H in C=CC(CC)CO 358.2, Cl-H in hydrogen chloride, Cl 431.1
  formed: C-Cl in C=CC(Cl)(CC)CO 302.9, H-H in hydrogen, [H][H] 435.4

C=CCCC(C=C)CO + bromine, BrBr -> hydrogen bromide, Br + C=CC(Br)CC(C=C)CO: ΔH -53.0 kJ/mol
  broken: H-C in C=CCCC(C=C)CO 357.0, Br-Br in bromine, BrBr 192.5
  formed: H-Br in hydrogen bromide, Br 364.7, C-Br in C=CC(Br)CC(C=C)CO 237.8